Acidities of COc1nc2ccc(C3CC3)cc2[nH]1 (computed, gas phase, 298.15 K, machine-learned potential, ±0.03 eV)

ion formed                 atom  deprotonation enthalpy (eV)
COc1nc2ccc(C3CC3)cc2[n-]1  N     14.771